## Proton affinities of COCOC(=O)C(N)F, computed (isolated molecules, 298.15 K, machine-learned potential, ±0.02 eV)

ion formed	atom	proton affinity (eV)
COCOC(=O)C([NH3+])F	N	8.847
COCOC(=[OH+])C(N)F	O	8.646